Weakest bonds, computed (gas phase, 298.15 K, ±2 kJ/mol)

molecule	weakest bond	bond dissociation enthalpy (kJ/mol)
NC1CCN([N+](=O)[O-])C(=O)C1	N-N	188.5
COOc1cccc(COC(C)=O)c1	O-O	76.4
CCCCC(C)O[N+](=O)[O-]	N-O	179.3
COC(=O)C1CCCC(C(=O)OO)C1	O-O	191.8
COOCc1ccccc1	O-O	163.3
N#CC1CCN([N+](=O)[O-])C(=O)C1	N-N	184.6
O=[N+]([O-])OCC=CCO	N-O	173.9
COOCCCC#N	O-O	163.6
CC(O[N+](=O)[O-])c1ccc(N)cc1	N-O	181.3